Computed conformers (isolated molecules, atoms numbered as in the SMILES, hydrogens last, machine-learned potential, ±0.4 kJ/mol)

O=C(Oc1ccnnc1)C1CCCC1

conformer: shape | energy above the lowest (kJ/mol)
1: O1-C2-O3-C4 3°; C2-O3-C4-C5 38°; O1-C2-C10-C11 -104° | 0.00
2: O1-C2-O3-C4 -3°; C2-O3-C4-C5 -38°; O1-C2-C10-C11 102° | 1.12
3: O1-C2-O3-C4 3°; C2-O3-C4-C5 -130°; O1-C2-C10-C11 -102° | 1.68
4: O1-C2-O3-C4 2°; C2-O3-C4-C5 39°; O1-C2-C10-C11 -115° | 2.02

O=C(Oc1ccnnc1)C1CCCCC1

1: O1-C2-O3-C4 4°; C2-O3-C4-C5 45°; O1-C2-C10-C11 -95°; C2 on C10 equatorial | 0.00
2: O1-C2-O3-C4 5°; C2-O3-C4-C5 -133°; O1-C2-C10-C11 -110°; C2 on C10 equatorial | 1.71
3: O1-C2-O3-C4 0°; C2-O3-C4-C5 132°; O1-C2-C10-C11 -97°; C2 on C10 equatorial | 2.11
4: O1-C2-O3-C4 -2°; C2-O3-C4-C5 -45°; O1-C2-C10-C11 -128°; C2 on C10 equatorial | 2.51
5: O1-C2-O3-C4 -163°; C2-O3-C4-C5 -122°; O1-C2-C10-C11 -99°; C2 on C10 equatorial | 22.09

O=C(Oc1ccnnc1)c1ccc2ccccc2c1

1: O1-C2-O3-C4 -3°; C2-O3-C4-C5 -45°; O1-C2-C10-C11 -1° | 0.00
2: O1-C2-O3-C4 3°; C2-O3-C4-C5 41°; O1-C2-C10-C11 180° | 0.86
3: O1-C2-O3-C4 -2°; C2-O3-C4-C5 132°; O1-C2-C10-C11 1° | 2.03
4: O1-C2-O3-C4 3°; C2-O3-C4-C5 -129°; O1-C2-C10-C11 -179° | 2.65
5: O1-C2-O3-C4 -1°; C2-O3-C4-C5 100°; O1-C2-C10-C11 177° | 4.00

O=C(Oc1ccnnc1)c1ccccc1

1: O1-C2-O3-C4 2°; C2-O3-C4-C5 42°; O1-C2-C10-C11 -179° | 0.00
2: O1-C2-O3-C4 -2°; C2-O3-C4-C5 -34°; O1-C2-C10-C11 3° | 0.31
3: O1-C2-O3-C4 -2°; C2-O3-C4-C5 130°; O1-C2-C10-C11 179° | 1.92

O=C(Oc1ccnnn1)[C@H]1Cc2cncnc21

1: O1-C2-O3-C4 -6°; C2-O3-C4-C5 -51°; O1-C2-C10-C11 -14° | 0.00
2: O1-C2-O3-C4 2°; C2-O3-C4-C5 51°; O1-C2-C10-C11 132° | 0.41
3: O1-C2-O3-C4 157°; C2-O3-C4-C5 152°; O1-C2-C10-C11 25° | 2.40
4: O1-C2-O3-C4 0°; C2-O3-C4-C5 -34°; O1-C2-C10-C11 135° | 5.05

O=C(Oc1ccnnn1)c1cc(/N=N/c2conn2)nnn1

1: O1-C2-O3-C4 -139°; C2-O3-C4-C5 -155°; O1-C2-C10-C11 22°; C11-C12-N13-N14 145°; N13-N14-C15-C16 180° | 0.00
2: O1-C2-O3-C4 12°; C2-O3-C4-C5 -119°; O1-C2-C10-C11 -4°; C11-C12-N13-N14 25°; N13-N14-C15-C16 -178° | 3.78
3: O1-C2-O3-C4 9°; C2-O3-C4-C5 -114°; O1-C2-C10-C11 -3°; C11-C12-N13-N14 -145°; N13-N14-C15-C16 -179° | 4.36